Geometry (computed, gas phase, Å, at the energy minimum)

20
C6H10O3S
H 1.842 1.474 -0.244
C 1.543 -1.060 -1.047
H -1.930 0.613 2.440
S -0.019 -0.502 1.487
H 0.544 -2.505 -0.252
C -0.623 0.030 -0.145
H 0.030 -0.049 -2.164
H 2.246 -0.996 -1.877
C 1.068 1.443 -1.012
H -2.303 -1.071 1.996
O -2.032 1.954 0.372
C -1.020 1.494 -0.070
H -1.315 -0.732 3.431
C -1.556 -0.406 2.423
O -0.030 2.261 -0.580
C 0.499 0.035 -1.182
H -1.477 -0.583 -0.421
H 1.452 1.870 -1.934
O 0.970 -2.350 -1.101
H 2.112 -0.922 -0.122
SMILES: CS[C@H]1C(=O)OC[C@H]1CO

17
C5H7NO4
O -0.397 0.378 -2.098
H 1.858 -3.068 0.293
C -1.955 -0.042 1.071
C -0.018 1.212 -1.327
H -0.361 2.637 -2.486
C -0.883 -0.827 0.949
C 0.553 0.949 0.050
H 0.098 1.626 0.770
O 1.081 -2.553 0.537
N 0.362 -0.414 0.460
H -1.975 0.996 0.775
H 1.620 1.156 0.010
H -0.914 -1.864 1.237
C 1.378 -1.288 0.181
O -0.023 2.534 -1.587
H -2.860 -0.463 1.476
O 2.434 -0.970 -0.311
SMILES: C=CN(CC(=O)O)C(=O)O

33
C14H14O4S
C 1.220 -0.829 2.103
C -2.990 -0.946 -2.640
C 0.389 1.488 1.830
C -0.277 0.261 5.112
H 0.754 -1.367 0.021
O 2.688 -0.525 -1.130
H -4.050 -1.151 -2.598
O 3.109 0.773 0.645
H 0.803 -0.176 -2.814
O -1.398 2.433 -0.480
C 2.380 0.013 0.065
C -2.179 -1.638 -3.535
H -3.052 0.588 -1.122
C -0.252 -0.407 -2.775
H -2.614 -2.385 -4.185
H -0.972 0.070 0.923
H 2.161 -1.325 2.332
S -0.373 1.487 -0.808
H -0.824 0.155 6.016
H 1.103 2.226 1.471
C 1.066 -0.507 0.610
C -0.816 -1.368 -3.606
H 0.406 -1.487 2.403
C -1.072 0.274 -1.882
H 2.080 0.920 3.051
C -0.031 0.569 0.680
C -2.439 0.019 -1.807
C 1.086 0.532 2.838
H -0.193 -1.901 -4.310
H 3.522 -0.116 -1.397
H -0.463 2.004 2.261
O 0.875 1.922 -1.367
C 0.352 0.394 4.092
SMILES: C#C[C@H]1C[C@H](C(=O)O)[C@H](S(=O)(=O)c2ccccc2)C1